# Enthalpies of homolysis of NC(=O)C1CCCC(c2ccccc2)O1, calculated (gas phase, 298.15 K, ±3 kJ/mol)

bond	radicals formed	enthalpy of homolysis (kJ/mol)
N-H	[NH]C(=O)C1CCCC(c2ccccc2)O1 + [H]	485
C-H	NC(=O)C1CCCC(c2[c]cccc2)O1 + [H]	473
C-H	NC(=O)C1CCCC(c2cc[c]cc2)O1 + [H]	472
C-H	NC(=O)C1CCCC(c2c[c]ccc2)O1 + [H]	471
C-N	[NH2] + O=[C]C1CCCC(c2ccccc2)O1	428
C-C	NC(=O)C1CCC[CH]O1 + [c]1ccccc1	423
C-H	NC(=O)C1CC[CH]C(c2ccccc2)O1 + [H]	422
C-H	NC(=O)C1[CH]CCC(c2ccccc2)O1 + [H]	421
C-H	NC(=O)C1C[CH]CC(c2ccccc2)O1 + [H]	415
C-H	NC(=O)[C]1CCCC(c2ccccc2)O1 + [H]	372
C-C	N[C]=O + [CH]1CCCC(c2ccccc2)O1	363
C-H	NC(=O)C1CCC[C](c2ccccc2)O1 + [H]	359